# Electron affinities of radicals (calculated, isolated molecules, 298.15 K, ±2 kJ/mol)

| radical | anion | electron affinity (kJ/mol) |
| --- | --- | --- |
| COC([O])(Cc1ccc(C)cc1)OC | COC([O-])(Cc1ccc(C)cc1)OC | 305.3 |
| [NH]c1ccc(N2CCN=N2)cc1 | [NH-]c1ccc(N2CCN=N2)cc1 | 156.4 |